## Geometry of OB(O)c1ncc(Nc2ncncn2)c2nonc12, C8H6BN7O3 (calculated, gas phase, Å, at the energy minimum)

Rotational constants (GHz): 0.866, 0.195, 0.159

25
OB(O)c1ncc(Nc2ncncn2)c2nonc12
H -0.698 4.608 -0.894
C 0.068 4.317 2.215
C -0.212 0.059 -0.913
N 0.259 3.016 2.349
C 0.380 -1.365 0.877
C -0.422 4.151 0.047
N -0.277 4.956 1.091
O 0.808 -3.160 1.919
N 0.528 -3.564 0.650
N 0.718 -1.804 2.068
H -0.418 1.019 -1.351
H 0.203 4.923 3.101
C 0.260 -2.458 -0.010
B -0.269 -3.413 -2.451
N 0.268 0.973 1.351
O -0.069 -4.716 -2.146
H 0.178 -4.869 -1.230
O -0.619 -3.074 -3.709
N -0.262 2.828 0.035
N -0.325 -1.021 -1.766
C 0.134 -0.037 0.414
C -0.107 -2.257 -1.380
C 0.077 2.317 1.218
H 0.522 0.691 2.285
H -0.722 -2.119 -3.768